Enthalpies of homolysis (calculated, gas phase, 298.15 K, from a machine-learned potential, ±0.5 kcal/mol):

**COCOC(=O)CP(=O)(OC)OC**

{"bond": "O-P", "radicals_formed": "COCOC(=O)C[P](=O)OC + C[O] (methoxy radical)", "enthalpy_of_homolysis_kcal_per_mol": 110.8}
{"bond": "C-H", "radicals_formed": "[CH2]OP(=O)(CC(=O)OCOC)OC + [H] (hydrogen atom)", "enthalpy_of_homolysis_kcal_per_mol": 100.2}
{"bond": "C-H", "radicals_formed": "CO[CH]OC(=O)CP(=O)(OC)OC + [H] (hydrogen atom)", "enthalpy_of_homolysis_kcal_per_mol": 100.0}
{"bond": "C-O", "radicals_formed": "COC[O] + COP(=O)(C[C]=O)OC", "enthalpy_of_homolysis_kcal_per_mol": 99.4}
{"bond": "C-H", "radicals_formed": "[CH2]OCOC(=O)CP(=O)(OC)OC + [H] (hydrogen atom)", "enthalpy_of_homolysis_kcal_per_mol": 99.0}
{"bond": "C-H", "radicals_formed": "COCOC(=O)[CH]P(=O)(OC)OC + [H] (hydrogen atom)", "enthalpy_of_homolysis_kcal_per_mol": 98.9}
{"bond": "C-C", "radicals_formed": "COCO[C]=O + [CH2]P(=O)(OC)OC", "enthalpy_of_homolysis_kcal_per_mol": 93.3}
{"bond": "C-O", "radicals_formed": "COCOC(=O)CP([O])(=O)OC + [CH3] (methyl radical)", "enthalpy_of_homolysis_kcal_per_mol": 92.8}
{"bond": "C-O", "radicals_formed": "[CH2]OC + COP(=O)(CC([O])=O)OC", "enthalpy_of_homolysis_kcal_per_mol": 92.3}
{"bond": "C-O", "radicals_formed": "C[O] (methoxy radical) + [CH2]OC(=O)CP(=O)(OC)OC", "enthalpy_of_homolysis_kcal_per_mol": 90.8}
{"bond": "C-P", "radicals_formed": "[CH2]C(=O)OCOC + CO[P](=O)OC", "enthalpy_of_homolysis_kcal_per_mol": 89.1}
{"bond": "C-O", "radicals_formed": "[CH3] (methyl radical) + COP(=O)(CC(=O)OC[O])OC", "enthalpy_of_homolysis_kcal_per_mol": 85.2}

**C#Cc1c[nH]c(C=O)n1**

{"bond": "C-C", "radicals_formed": "[C]#C + O=Cc1n[c]c[nH]1", "enthalpy_of_homolysis_kcal_per_mol": 143.8}
{"bond": "C-H", "radicals_formed": "[C]#Cc1c[nH]c(C=O)n1 + [H] (hydrogen atom)", "enthalpy_of_homolysis_kcal_per_mol": 130.4}
{"bond": "C-H", "radicals_formed": "C#Cc1[c][nH]c(C=O)n1 + [H] (hydrogen atom)", "enthalpy_of_homolysis_kcal_per_mol": 121.2}
{"bond": "C-C", "radicals_formed": "C#Cc1c[nH][c]n1 + [CH]=O (formyl radical)", "enthalpy_of_homolysis_kcal_per_mol": 105.5}
{"bond": "N-H", "radicals_formed": "C#CC1=C[N]C(C=O)=N1 + [H] (hydrogen atom)", "enthalpy_of_homolysis_kcal_per_mol": 99.1}
{"bond": "C-H", "radicals_formed": "C#Cc1c[nH]c([C]=O)n1 + [H] (hydrogen atom)", "enthalpy_of_homolysis_kcal_per_mol": 94.5}

**CC(=O)OCC=C[N+](=O)[O-]**

{"bond": "C-H", "radicals_formed": "CC(=O)OCC=[C][N+](=O)[O-] + [H] (hydrogen atom)", "enthalpy_of_homolysis_kcal_per_mol": 118.1}
{"bond": "C-H", "radicals_formed": "CC(=O)OC[C]=C[N+](=O)[O-] + [H] (hydrogen atom)", "enthalpy_of_homolysis_kcal_per_mol": 111.8}
{"bond": "C-C", "radicals_formed": "[CH2]OC(C)=O + [CH]=C[N+](=O)[O-]", "enthalpy_of_homolysis_kcal_per_mol": 102.9}
{"bond": "C-O", "radicals_formed": "C[C]=O (acetyl radical) + [O]CC=C[N+](=O)[O-]", "enthalpy_of_homolysis_kcal_per_mol": 100.2}
{"bond": "C-H", "radicals_formed": "[CH2]C(=O)OCC=C[N+](=O)[O-] + [H] (hydrogen atom)", "enthalpy_of_homolysis_kcal_per_mol": 99.6}
{"bond": "C-C", "radicals_formed": "[CH3] (methyl radical) + O=[C]OCC=C[N+](=O)[O-]", "enthalpy_of_homolysis_kcal_per_mol": 95.8}
{"bond": "C-H", "radicals_formed": "CC(=O)O[CH]C=C[N+](=O)[O-] + [H] (hydrogen atom)", "enthalpy_of_homolysis_kcal_per_mol": 81.1}
{"bond": "C-O", "radicals_formed": "CC([O])=O + [CH2]C=C[N+](=O)[O-]", "enthalpy_of_homolysis_kcal_per_mol": 71.9}
{"bond": "C-N", "radicals_formed": "[CH]=CCOC(C)=O + O=[N+][O-]", "enthalpy_of_homolysis_kcal_per_mol": 71.7}

**O=c1cc(Oc2ccccc2)[nH]c(=O)[nH]1**

{"bond": "N-H", "radicals_formed": "O=C1C=C(Oc2ccccc2)NC(=O)[N]1 + [H] (hydrogen atom)", "enthalpy_of_homolysis_kcal_per_mol": 121.7}
{"bond": "C-H", "radicals_formed": "O=c1[c]c(Oc2ccccc2)[nH]c(=O)[nH]1 + [H] (hydrogen atom)", "enthalpy_of_homolysis_kcal_per_mol": 120.8}
{"bond": "C-H", "radicals_formed": "O=c1cc(Oc2[c]cccc2)[nH]c(=O)[nH]1 + [H] (hydrogen atom)", "enthalpy_of_homolysis_kcal_per_mol": 115.0}
{"bond": "C-H", "radicals_formed": "O=c1cc(Oc2cc[c]cc2)[nH]c(=O)[nH]1 + [H] (hydrogen atom)", "enthalpy_of_homolysis_kcal_per_mol": 113.6}
{"bond": "C-H", "radicals_formed": "O=c1cc(Oc2c[c]ccc2)[nH]c(=O)[nH]1 + [H] (hydrogen atom)", "enthalpy_of_homolysis_kcal_per_mol": 113.3}
{"bond": "N-H", "radicals_formed": "O=C1C=C(Oc2ccccc2)[N]C(=O)N1 + [H] (hydrogen atom)", "enthalpy_of_homolysis_kcal_per_mol": 97.2}
{"bond": "C-O", "radicals_formed": "O=c1c[c][nH]c(=O)[nH]1 + [O]c1ccccc1 (phenoxy radical)", "enthalpy_of_homolysis_kcal_per_mol": 85.6}
{"bond": "C-O", "radicals_formed": "[O]c1cc(=O)[nH]c(=O)[nH]1 + [c]1ccccc1 (phenyl radical)", "enthalpy_of_homolysis_kcal_per_mol": 75.6}

**COCOC(=O)c1cccc(C(F)(F)F)c1**

{"bond": "C-F", "radicals_formed": "COCOC(=O)c1cccc([C](F)F)c1 + [F] (fluorine atom)", "enthalpy_of_homolysis_kcal_per_mol": 119.3}
{"bond": "C-H", "radicals_formed": "COCOC(=O)c1[c]c(C(F)(F)F)ccc1 + [H] (hydrogen atom)", "enthalpy_of_homolysis_kcal_per_mol": 115.2}
{"bond": "C-H", "radicals_formed": "COCOC(=O)c1[c]ccc(C(F)(F)F)c1 + [H] (hydrogen atom)", "enthalpy_of_homolysis_kcal_per_mol": 114.7}
{"bond": "C-H", "radicals_formed": "COCOC(=O)c1cc[c]c(C(F)(F)F)c1 + [H] (hydrogen atom)", "enthalpy_of_homolysis_kcal_per_mol": 114.3}
{"bond": "C-H", "radicals_formed": "COCOC(=O)c1c[c]cc(C(F)(F)F)c1 + [H] (hydrogen atom)", "enthalpy_of_homolysis_kcal_per_mol": 113.7}
{"bond": "C-C", "radicals_formed": "COCOC(=O)c1c[c]ccc1 + F[C](F)F", "enthalpy_of_homolysis_kcal_per_mol": 110.1}
{"bond": "C-C", "radicals_formed": "COCO[C]=O + FC(F)(F)c1c[c]ccc1", "enthalpy_of_homolysis_kcal_per_mol": 106.4}
{"bond": "C-H", "radicals_formed": "CO[CH]OC(=O)c1cccc(C(F)(F)F)c1 + [H] (hydrogen atom)", "enthalpy_of_homolysis_kcal_per_mol": 98.1}
{"bond": "C-H", "radicals_formed": "[CH2]OCOC(=O)c1cccc(C(F)(F)F)c1 + [H] (hydrogen atom)", "enthalpy_of_homolysis_kcal_per_mol": 97.8}
{"bond": "C-O", "radicals_formed": "COC[O] + O=[C]c1cccc(C(F)(F)F)c1", "enthalpy_of_homolysis_kcal_per_mol": 97.8}
{"bond": "C-O", "radicals_formed": "[CH2]OC + [O]C(=O)c1cccc(C(F)(F)F)c1", "enthalpy_of_homolysis_kcal_per_mol": 90.7}
{"bond": "C-O", "radicals_formed": "C[O] (methoxy radical) + [CH2]OC(=O)c1cccc(C(F)(F)F)c1", "enthalpy_of_homolysis_kcal_per_mol": 88.9}
{"bond": "C-O", "radicals_formed": "[CH3] (methyl radical) + [O]COC(=O)c1cccc(C(F)(F)F)c1", "enthalpy_of_homolysis_kcal_per_mol": 83.1}

**O=C(CCO)OCCl**

{"bond": "O-H", "radicals_formed": "[O]CCC(=O)OCCl + [H] (hydrogen atom)", "enthalpy_of_homolysis_kcal_per_mol": 107.6}
{"bond": "C-H", "radicals_formed": "O=C(CCO)O[CH]Cl + [H] (hydrogen atom)", "enthalpy_of_homolysis_kcal_per_mol": 98.8}
{"bond": "C-O", "radicals_formed": "O=[C]CCO + [O]CCl", "enthalpy_of_homolysis_kcal_per_mol": 97.4}
{"bond": "C-C", "radicals_formed": "O=[C]OCCl + [CH2]CO", "enthalpy_of_homolysis_kcal_per_mol": 96.8}
{"bond": "C-H", "radicals_formed": "O=C([CH]CO)OCCl + [H] (hydrogen atom)", "enthalpy_of_homolysis_kcal_per_mol": 96.2}
{"bond": "C-O", "radicals_formed": "[CH2]CC(=O)OCCl + [OH] (hydroxyl radical)", "enthalpy_of_homolysis_kcal_per_mol": 96.1}
{"bond": "C-H", "radicals_formed": "O=C(C[CH]O)OCCl + [H] (hydrogen atom)", "enthalpy_of_homolysis_kcal_per_mol": 95.5}
{"bond": "C-O", "radicals_formed": "[O]C(=O)CCO + [CH2]Cl", "enthalpy_of_homolysis_kcal_per_mol": 87.7}
{"bond": "C-C", "radicals_formed": "[CH2]C(=O)OCCl + [CH2]O", "enthalpy_of_homolysis_kcal_per_mol": 85.0}
{"bond": "C-Cl", "radicals_formed": "[CH2]OC(=O)CCO + [Cl] (chlorine atom)", "enthalpy_of_homolysis_kcal_per_mol": 82.4}

**CC(=O)OC(C)C[Si](C)(C)C**

{"bond": "C-H", "radicals_formed": "[CH2]C(C[Si](C)(C)C)OC(C)=O + [H] (hydrogen atom)", "enthalpy_of_homolysis_kcal_per_mol": 102.8}
{"bond": "C-O", "radicals_formed": "C[C]=O (acetyl radical) + CC([O])C[Si](C)(C)C", "enthalpy_of_homolysis_kcal_per_mol": 101.3}
{"bond": "C-H", "radicals_formed": "[CH2][Si](C)(C)CC(C)OC(C)=O + [H] (hydrogen atom)", "enthalpy_of_homolysis_kcal_per_mol": 101.2}
{"bond": "C-H", "radicals_formed": "CC(=O)OC(C)[CH][Si](C)(C)C + [H] (hydrogen atom)", "enthalpy_of_homolysis_kcal_per_mol": 99.4}
{"bond": "C-H", "radicals_formed": "[CH2]C(=O)OC(C)C[Si](C)(C)C + [H] (hydrogen atom)", "enthalpy_of_homolysis_kcal_per_mol": 98.5}
{"bond": "C-H", "radicals_formed": "C[C](C[Si](C)(C)C)OC(C)=O + [H] (hydrogen atom)", "enthalpy_of_homolysis_kcal_per_mol": 97.4}
{"bond": "C-C", "radicals_formed": "[CH3] (methyl radical) + CC(C[Si](C)(C)C)O[C]=O", "enthalpy_of_homolysis_kcal_per_mol": 93.7}
{"bond": "C-Si", "radicals_formed": "CC(=O)OC(C)C[Si](C)C + [CH3] (methyl radical)", "enthalpy_of_homolysis_kcal_per_mol": 93.0}
{"bond": "C-Si", "radicals_formed": "[CH2]C(C)OC(C)=O + C[Si](C)C", "enthalpy_of_homolysis_kcal_per_mol": 91.9}
{"bond": "C-O", "radicals_formed": "CC([O])=O + C[CH]C[Si](C)(C)C", "enthalpy_of_homolysis_kcal_per_mol": 89.0}
{"bond": "C-C", "radicals_formed": "CC(=O)O[CH]C[Si](C)(C)C + [CH3] (methyl radical)", "enthalpy_of_homolysis_kcal_per_mol": 88.1}
{"bond": "C-C", "radicals_formed": "C[CH]OC(C)=O + [CH2][Si](C)(C)C", "enthalpy_of_homolysis_kcal_per_mol": 87.1}

**COc1cnc(F)cn1**

{"bond": "C-F", "radicals_formed": "COc1cn[c]cn1 + [F] (fluorine atom)", "enthalpy_of_homolysis_kcal_per_mol": 125.4}
{"bond": "C-H", "radicals_formed": "COc1[c]nc(F)cn1 + [H] (hydrogen atom)", "enthalpy_of_homolysis_kcal_per_mol": 109.2}
{"bond": "C-H", "radicals_formed": "COc1cnc(F)[c]n1 + [H] (hydrogen atom)", "enthalpy_of_homolysis_kcal_per_mol": 109.2}
{"bond": "C-O", "radicals_formed": "C[O] (methoxy radical) + Fc1cn[c]cn1", "enthalpy_of_homolysis_kcal_per_mol": 104.5}
{"bond": "C-H", "radicals_formed": "[CH2]Oc1cnc(F)cn1 + [H] (hydrogen atom)", "enthalpy_of_homolysis_kcal_per_mol": 98.7}
{"bond": "C-O", "radicals_formed": "[CH3] (methyl radical) + [O]c1cnc(F)cn1", "enthalpy_of_homolysis_kcal_per_mol": 71.6}